**Conformers of CC[C@H](C1CCCCC1)[C@H]1CCCC[C@@H]1CSC1CCCCC1, computed (gas phase, atoms numbered as in the SMILES, hydrogens last, from a machine-learned potential, ±0.1 kcal/mol)**

conformer: shape, relative energy (kcal/mol)
1: C1-C2-C3-C4 41°; C2-C3-C4-C5 61°; C2-C3-C10-C11 -66°; C14-C15-C16-S17 57°; C15-C16-S17-C18 53°, 0.00
2: C1-C2-C3-C4 74°; C2-C3-C4-C5 16°; C2-C3-C10-C11 -176°; C14-C15-C16-S17 170°; C15-C16-S17-C18 180°, 0.23
3: C1-C2-C3-C4 -170°; C2-C3-C4-C5 89°; C2-C3-C10-C11 59°; C14-C15-C16-S17 -68°; C15-C16-S17-C18 175°, 0.23
4: C1-C2-C3-C4 90°; C2-C3-C4-C5 -65°; C2-C3-C10-C11 173°; C14-C15-C16-S17 -62°; C15-C16-S17-C18 93°, 0.92
5: C1-C2-C3-C4 66°; C2-C3-C4-C5 48°; C2-C3-C10-C11 179°; C14-C15-C16-S17 54°; C15-C16-S17-C18 56°, 1.31